## Proton affinity by substituent, calculated (gas phase, 298.15 K, machine-learned potential, ±0.5 kcal/mol)

substituent: molecule; product; proton affinity (kcal/mol)
- trifluoromethyl: FC(F)(F)c1ccc(Br)nn1; FC(F)(F)c1ccc(Br)[nH+]n1; 206.4
- acetoxy: CC(=O)Oc1ccc(Br)nn1; CC(=O)Oc1ccc(Br)[nH+]n1; 216.0
- methoxy: COc1ccc(Br)nn1; COc1ccc(Br)[nH+]n1; 218.5
- amino: Nc1ccc(Br)nn1; Nc1ccc(Br)[nH+]n1; 222.2
- methoxycarbonyl: COC(=O)c1ccc(Br)nn1; COC(=O)c1ccc(Br)[nH+]n1; 213.6
- phenyl: Brc1ccc(-c2ccccc2)nn1; Brc1ccc(-c2ccccc2)n[nH+]1; 220.4
- acetyl: CC(=O)c1ccc(Br)nn1; CC(=O)c1ccc(Br)[nH+]n1; 211.6
- fluoro: Fc1ccc(Br)nn1; Fc1ccc(Br)[nH+]n1; 208.3
- methyl: Cc1ccc(Br)nn1; Cc1ccc(Br)[nH+]n1; 218.5
- ethynyl: C#Cc1ccc(Br)nn1; C#Cc1ccc(Br)[nH+]n1; 214.3
- methylsulfonyl: CS(=O)(=O)c1ccc(Br)nn1; CS(=O)(=O)c1ccc(Br)[nH+]n1; 206.8
- cyano: N#Cc1ccc(Br)nn1; N#Cc1ccc(Br)[nH+]n1; 202.9
- dimethylamino: CN(C)c1ccc(Br)nn1; CN(C)c1ccc(Br)[nH+]n1; 227.2
- hydroxy: Oc1ccc(Br)nn1; Oc1ccc(Br)[nH+]n1; 214.3
- tert-butyl: CC(C)(C)c1ccc(Br)nn1; CC(C)(C)c1ccc(Br)[nH+]n1; 220.8
- mercapto: Sc1ccc(Br)nn1; Sc1ccc(Br)[nH+]n1; 215.0
- ethyl: CCc1ccc(Br)nn1; CCc1ccc(Br)[nH+]n1; 219.3
- isopropyl: CC(C)c1ccc(Br)nn1; CC(C)c1ccc(Br)[nH+]n1; 220.2
- carbamoyl: NC(=O)c1ccc(Br)nn1; NC(=O)c1ccc(Br)[nH+]n1; 210.6
- benzyl: Brc1ccc(Cc2ccccc2)nn1; Brc1ccc(Cc2ccccc2)n[nH+]1; 220.6